Conformers (calculated, isolated molecules, atoms numbered as in the SMILES, hydrogens last, machine-learned potential, ±0.1 kcal/mol)

**OCCC[C@H](Cl)CF**

conformer	shape	energy above the lowest (kcal/mol)
1	H9-O1-C2-C3 -179°; O1-C2-C3-C4 62°; C2-C3-C4-C5 -177°; C3-C4-C5-Cl6 -65°; C4-C5-C7-F8 -63°	0.00
2	H9-O1-C2-C3 55°; O1-C2-C3-C4 68°; C2-C3-C4-C5 -62°; C3-C4-C5-Cl6 -61°; C4-C5-C7-F8 -62°	0.14
3	H9-O1-C2-C3 -74°; O1-C2-C3-C4 65°; C2-C3-C4-C5 -178°; C3-C4-C5-Cl6 -65°; C4-C5-C7-F8 -62°	0.63
4	H9-O1-C2-C3 62°; O1-C2-C3-C4 178°; C2-C3-C4-C5 -178°; C3-C4-C5-Cl6 -66°; C4-C5-C7-F8 -62°	0.64
5	H9-O1-C2-C3 -177°; O1-C2-C3-C4 -72°; C2-C3-C4-C5 64°; C3-C4-C5-Cl6 179°; C4-C5-C7-F8 50°	0.82

18
OCCC[C@H](Cl)CF conformer 1, 0.00 kcal/mol
O 2.612 -0.797 0.465
C 1.875 -0.049 1.424
C 0.794 0.712 0.692
C -0.192 -0.216 -0.002
C -1.252 0.517 -0.795
Cl -2.315 1.477 0.288
C -2.171 -0.413 -1.558
F -1.424 -1.110 -2.494
H 3.295 -1.290 0.920
H 1.423 -0.717 2.165
H 2.530 0.650 1.950
H 1.266 1.364 -0.047
H 0.271 1.349 1.406
H 0.347 -0.862 -0.696
H -0.684 -0.859 0.732
H -0.801 1.232 -1.481
H -2.633 -1.133 -0.883
H -2.941 0.146 -2.086

18
OCCC[C@H](Cl)CF conformer 2, 0.14 kcal/mol
O -1.616 -1.658 0.308
C -0.545 -1.637 1.244
C 0.764 -1.137 0.658
C 0.783 0.341 0.283
C -0.199 0.763 -0.792
Cl 0.126 -0.107 -2.330
C -0.099 2.237 -1.120
F -0.414 2.966 0.018
H -1.337 -2.175 -0.451
H -0.398 -2.633 1.671
H -0.876 -0.980 2.048
H 1.023 -1.744 -0.213
H 1.548 -1.311 1.398
H 0.557 0.943 1.167
H 1.788 0.617 -0.044
H -1.217 0.503 -0.519
H 0.915 2.500 -1.422
H -0.802 2.511 -1.903

18
OCCC[C@H](Cl)CF conformer 3, 0.63 kcal/mol
O 0.696 -2.736 0.858
C -0.623 -2.256 0.638
C -0.742 -0.752 0.801
C 0.052 0.018 -0.242
C -0.012 1.521 -0.065
Cl -1.679 2.129 -0.323
C 0.862 2.271 -1.047
F 2.183 1.902 -0.840
H 1.237 -2.502 0.103
H -1.242 -2.757 1.379
H -0.981 -2.558 -0.351
H -1.796 -0.477 0.736
H -0.394 -0.481 1.801
H -0.299 -0.232 -1.248
H 1.109 -0.252 -0.183
H 0.255 1.799 0.953
H 0.782 3.346 -0.899
H 0.593 2.017 -2.072

18
OCCC[C@H](Cl)CF conformer 4, 0.64 kcal/mol
O 2.065 2.250 -1.740
C 1.264 1.848 -0.643
C 0.658 0.470 -0.834
C -0.152 0.043 0.380
C -0.744 -1.345 0.261
Cl -1.981 -1.407 -1.036
C -1.442 -1.800 1.525
F -0.509 -1.862 2.549
H 1.505 2.301 -2.517
H 0.473 2.580 -0.450
H 1.928 1.848 0.220
H 1.463 -0.245 -1.019
H 0.019 0.474 -1.720
H 0.486 0.041 1.267
H -0.963 0.752 0.566
H 0.020 -2.069 -0.017
H -2.217 -1.090 1.811
H -1.874 -2.789 1.398

**OCCC[C@H](Cl)c1cccs1**

conformer	shape	energy above the lowest (kcal/mol)
1	H12-O1-C2-C3 -176°; O1-C2-C3-C4 -53°; C2-C3-C4-C5 -51°; C3-C4-C5-Cl6 -57°; C4-C5-C7-C8 -121°	0.00
2	H12-O1-C2-C3 -179°; O1-C2-C3-C4 -66°; C2-C3-C4-C5 76°; C3-C4-C5-Cl6 -177°; C4-C5-C7-C8 -117°	0.04
3	H12-O1-C2-C3 61°; O1-C2-C3-C4 61°; C2-C3-C4-C5 -175°; C3-C4-C5-Cl6 -174°; C4-C5-C7-C8 -128°	0.24
4	H12-O1-C2-C3 90°; O1-C2-C3-C4 -59°; C2-C3-C4-C5 -77°; C3-C4-C5-Cl6 -169°; C4-C5-C7-C8 -124°	0.49
5	H12-O1-C2-C3 74°; O1-C2-C3-C4 -64°; C2-C3-C4-C5 -180°; C3-C4-C5-Cl6 -175°; C4-C5-C7-C8 -124°	0.51

**S[C@H](Cl)Cc1ccco1**

conformer	shape	energy above the lowest (kcal/mol)
1	H10-S1-C2-Cl3 -56°; S1-C2-C4-C5 -61°; C2-C4-C5-C6 116°	0.00
2	H10-S1-C2-Cl3 68°; S1-C2-C4-C5 -173°; C2-C4-C5-C6 -117°	0.10
3	H10-S1-C2-Cl3 -60°; S1-C2-C4-C5 -175°; C2-C4-C5-C6 -115°	0.13
4	H10-S1-C2-Cl3 175°; S1-C2-C4-C5 -65°; C2-C4-C5-C6 114°	0.14
5	H10-S1-C2-Cl3 73°; S1-C2-C4-C5 57°; C2-C4-C5-C6 74°	0.43

16
S[C@H](Cl)Cc1ccco1 conformer 1, 0.00 kcal/mol
S 0.786 -0.327 2.364
C -0.214 1.008 1.678
Cl -1.220 1.806 2.926
C -1.125 0.455 0.588
C -0.360 -0.144 -0.534
C -0.268 -1.400 -1.035
C 0.664 -1.333 -2.122
C 1.064 -0.042 -2.191
O 0.450 0.703 -1.231
H 1.382 0.430 3.291
H 0.432 1.784 1.282
H -1.750 1.273 0.230
H -1.779 -0.302 1.019
H -0.793 -2.265 -0.672
H 0.989 -2.135 -2.760
H 1.742 0.488 -2.833

16
S[C@H](Cl)Cc1ccco1 conformer 2, 0.10 kcal/mol
S 0.402 1.862 3.075
C 0.455 0.598 1.797
Cl 2.120 0.005 1.501
C -0.172 1.053 0.483
C -0.280 -0.040 -0.513
C 0.250 -0.244 -1.743
C -0.231 -1.520 -2.183
C -1.012 -1.990 -1.183
O -1.058 -1.101 -0.153
H 1.046 2.795 2.364
H -0.093 -0.248 2.204
H -1.161 1.452 0.718
H 0.425 1.861 0.061
H 0.911 0.425 -2.264
H -0.020 -2.017 -3.113
H -1.581 -2.891 -1.051

16
S[C@H](Cl)Cc1ccco1 conformer 3, 0.13 kcal/mol
S -0.546 -1.827 2.992
C -0.044 -1.333 1.333
Cl 1.707 -1.583 1.057
C -0.405 0.136 1.142
C -0.136 0.614 -0.235
C 0.716 1.530 -0.757
C 0.517 1.505 -2.175
C -0.439 0.574 -2.402
O -0.854 0.018 -1.230
H -0.179 -3.107 2.871
H -0.545 -1.949 0.593
H 0.164 0.741 1.847
H -1.467 0.248 1.376
H 1.408 2.136 -0.200
H 1.018 2.095 -2.920
H -0.916 0.204 -3.291

16
S[C@H](Cl)Cc1ccco1 conformer 4, 0.14 kcal/mol
S -1.415 -2.160 0.908
C 0.127 -1.428 1.520
Cl 0.260 -1.905 3.232
C 0.175 0.092 1.414
C 0.150 0.548 0.004
C -0.750 1.243 -0.738
C -0.205 1.329 -2.060
C 0.979 0.675 -2.019
O 1.216 0.190 -0.769
H -1.341 -1.585 -0.302
H 0.976 -1.877 1.014
H 1.087 0.435 1.906
H -0.679 0.513 1.942
H -1.684 1.640 -0.382
H -0.637 1.811 -2.919
H 1.741 0.478 -2.751

**S[C@H](Cl)Cc1ccncc1**

conformer	shape	energy above the lowest (kcal/mol)
1	H11-S1-C2-Cl3 69°; S1-C2-C4-C5 60°; C2-C4-C5-C6 86°	0.00
2	H11-S1-C2-Cl3 -60°; S1-C2-C4-C5 -173°; C2-C4-C5-C6 -100°	0.30
3	H11-S1-C2-Cl3 -59°; S1-C2-C4-C5 -66°; C2-C4-C5-C6 -79°	0.48
4	H11-S1-C2-Cl3 65°; S1-C2-C4-C5 -66°; C2-C4-C5-C6 -79°	0.61
5	H11-S1-C2-Cl3 -178°; S1-C2-C4-C5 -67°; C2-C4-C5-C6 103°	0.64

18
S[C@H](Cl)Cc1ccncc1 conformer 1, 0.00 kcal/mol
S -1.007 -0.765 -2.621
C -0.355 0.836 -2.130
Cl 1.405 0.977 -2.461
C -0.658 1.245 -0.686
C -0.124 0.310 0.360
C 1.173 0.427 0.853
C 1.618 -0.476 1.811
N 0.872 -1.470 2.301
C -0.372 -1.574 1.829
C -0.909 -0.719 0.874
H -0.378 -1.469 -1.671
H -0.830 1.544 -2.804
H -0.246 2.244 -0.537
H -1.743 1.309 -0.599
H 1.829 1.209 0.499
H 2.622 -0.396 2.207
H -0.970 -2.378 2.238
H -1.929 -0.853 0.538

18
S[C@H](Cl)Cc1ccncc1 conformer 2, 0.30 kcal/mol
S -3.335 0.469 1.583
C -1.911 -0.242 0.737
Cl -1.419 -1.809 1.452
C -0.766 0.762 0.811
C 0.423 0.338 -0.002
C 1.533 -0.265 0.578
C 2.594 -0.652 -0.232
N 2.620 -0.482 -1.556
C 1.550 0.098 -2.107
C 0.443 0.520 -1.382
H -4.164 -0.553 1.344
H -2.165 -0.464 -0.295
H -0.490 0.899 1.857
H -1.145 1.715 0.435
H 1.572 -0.438 1.645
H 3.466 -1.123 0.203
H 1.583 0.234 -3.180
H -0.387 0.993 -1.891

18
S[C@H](Cl)Cc1ccncc1 conformer 3, 0.48 kcal/mol
S -1.747 -1.966 0.662
C -0.905 -1.698 -0.909
Cl -0.843 -3.191 -1.898
C 0.518 -1.209 -0.653
C 0.538 0.153 -0.016
C 0.345 1.301 -0.780
C 0.340 2.540 -0.153
N 0.512 2.707 1.161
C 0.700 1.603 1.886
C 0.722 0.320 1.352
H -2.906 -2.362 0.125
H -1.458 -0.977 -1.503
H 1.030 -1.938 -0.025
H 1.030 -1.181 -1.614
H 0.209 1.236 -1.852
H 0.195 3.443 -0.732
H 0.840 1.751 2.949
H 0.877 -0.533 1.998

18
S[C@H](Cl)Cc1ccncc1 conformer 4, 0.61 kcal/mol
S 1.132 2.470 0.820
C 1.427 0.803 1.426
Cl 3.001 0.670 2.278
C 1.360 -0.281 0.352
C -0.022 -0.421 -0.220
C -1.010 -1.113 0.476
C -2.284 -1.209 -0.069
N -2.631 -0.673 -1.241
C -1.679 -0.012 -1.904
C -0.378 0.141 -1.440
H 2.153 2.472 -0.046
H 0.663 0.638 2.182
H 1.666 -1.222 0.812
H 2.083 -0.045 -0.429
H -0.792 -1.584 1.426
H -3.062 -1.747 0.457
H -1.972 0.418 -2.853
H 0.344 0.694 -2.025

**SC[C@H](Cl)c1ccc(Cl)cc1**

conformer	shape	energy above the lowest (kcal/mol)
1	H12-S1-C2-C3 -65°; S1-C2-C3-Cl4 -174°; C2-C3-C5-C6 -117°	0.00
2	H12-S1-C2-C3 62°; S1-C2-C3-Cl4 -67°; C2-C3-C5-C6 68°	0.77
3	H12-S1-C2-C3 75°; S1-C2-C3-Cl4 -173°; C2-C3-C5-C6 62°	1.21
4	H12-S1-C2-C3 73°; S1-C2-C3-Cl4 64°; C2-C3-C5-C6 -88°	1.97
5	H12-S1-C2-C3 142°; S1-C2-C3-Cl4 -178°; C2-C3-C5-C6 -114°	1.99

19
SC[C@H](Cl)c1ccc(Cl)cc1 conformer 1, 0.00 kcal/mol
S -0.370 1.700 -2.472
C -1.396 1.820 -0.985
C -1.663 0.460 -0.358
Cl -2.841 0.700 0.988
C -0.424 -0.218 0.152
C -0.015 -1.425 -0.405
C 1.159 -2.042 0.013
C 1.925 -1.434 0.997
Cl 3.392 -2.188 1.520
C 1.534 -0.230 1.571
C 0.358 0.371 1.145
H 0.733 1.257 -1.858
H -2.335 2.261 -1.313
H -0.941 2.492 -0.261
H -2.166 -0.181 -1.077
H -0.613 -1.888 -1.179
H 1.479 -2.978 -0.418
H 2.143 0.222 2.339
H 0.040 1.299 1.602

19
SC[C@H](Cl)c1ccc(Cl)cc1 conformer 2, 0.77 kcal/mol
S 3.308 2.226 0.299
C 1.619 1.587 0.319
C 1.423 0.288 -0.449
Cl 1.661 0.591 -2.207
C 0.066 -0.305 -0.195
C -1.096 0.313 -0.657
C -2.344 -0.210 -0.353
C -2.428 -1.361 0.421
Cl -3.982 -2.018 0.801
C -1.286 -1.995 0.887
C -0.042 -1.460 0.574
H 3.375 2.414 -1.024
H 1.399 1.393 1.370
H 0.919 2.341 -0.036
H 2.199 -0.421 -0.172
H -1.025 1.197 -1.275
H -3.246 0.263 -0.712
H -1.372 -2.894 1.479
H 0.853 -1.952 0.931

19
SC[C@H](Cl)c1ccc(Cl)cc1 conformer 3, 1.21 kcal/mol
S 0.556 -1.062 2.717
C -0.845 -1.531 1.668
C -1.369 -0.365 0.841
Cl -2.867 -0.924 0.004
C -0.378 0.160 -0.157
C 0.100 -0.656 -1.182
C 1.053 -0.187 -2.075
C 1.527 1.112 -1.938
Cl 2.717 1.701 -3.047
C 1.059 1.944 -0.932
C 0.104 1.459 -0.045
H -0.162 -0.401 3.632
H -0.476 -2.315 1.008
H -1.640 -1.952 2.278
H -1.692 0.439 1.499
H -0.287 -1.660 -1.297
H 1.424 -0.814 -2.872
H 1.437 2.952 -0.846
H -0.261 2.100 0.746

19
SC[C@H](Cl)c1ccc(Cl)cc1 conformer 4, 1.97 kcal/mol
S -2.741 -0.698 -1.126
C -1.368 -1.853 -0.908
C -0.519 -1.658 0.348
Cl -1.510 -1.960 1.806
C 0.166 -0.319 0.393
C 1.420 -0.200 -0.205
C 2.070 1.027 -0.266
C 1.452 2.143 0.281
Cl 2.250 3.676 0.212
C 0.207 2.046 0.888
C -0.432 0.813 0.942
H -1.995 0.365 -1.446
H -0.714 -1.800 -1.778
H -1.821 -2.842 -0.884
H 0.239 -2.441 0.357
H 1.901 -1.074 -0.625
H 3.043 1.119 -0.724
H -0.253 2.926 1.314
H -1.397 0.729 1.419